**Calculated conformers of CC(=O)C/N=C/C(C)C (gas phase, atoms numbered as in the SMILES, hydrogens last, ±0.1 kcal/mol)**

conformer: shape | energy above the lowest (kcal/mol)
1: C1-C2-C4-N5 -29°; C2-C4-N5-C6 -128°; N5-C6-C7-C8 -123° | 0.00
2: C1-C2-C4-N5 -33°; C2-C4-N5-C6 -126°; N5-C6-C7-C8 118° | 0.14